## Isomers of C14H15NO2S, computed (gas phase, 298.15 K, ±3 kJ/mol)

isomer,enthalpy above the lowest of these (kJ/mol)
CC(C)(C)c1ccc(-c2ccc([N+](=O)[O-])cc2)s1,218
COc1ccc(CNC(=O)Cc2cccs2)cc1,8
O=S(=O)(c1ccc2ccncc2c1)C1CCCC1,5
CCNS(=O)(=O)c1cccc(-c2ccccc2)c1,0